Calculated conformers (gas phase, atoms numbered as in the SMILES, hydrogens last, ±0.1 kcal/mol):

c1cnnc(NCC2CCCCCC2)c1:

conformer: shape, ΔE (kcal/mol)
- 1: N4-C5-N6-C7 12°; C5-N6-C7-C8 71°; N6-C7-C8-C9 66°, 0.00
- 2: N4-C5-N6-C7 -160°; C5-N6-C7-C8 64°; N6-C7-C8-C9 -167°, 0.13
- 3: N4-C5-N6-C7 160°; C5-N6-C7-C8 -65°; N6-C7-C8-C9 -64°, 0.25
- 4: N4-C5-N6-C7 12°; C5-N6-C7-C8 71°; N6-C7-C8-C9 64°, 0.31
- 5: N4-C5-N6-C7 15°; C5-N6-C7-C8 70°; N6-C7-C8-C9 179°, 0.41

c1cnnc(NC[C@@H]2NCC[C@@H]3SCC[C@@H]23)c1:

- 1: N4-C5-N6-C7 18°; C5-N6-C7-C8 99°; N6-C7-C8-N9 57°; C7 on C8 equatorial; S13 on C12 equatorial; C15 on C16 equatorial, 0.00
- 2: N4-C5-N6-C7 -17°; C5-N6-C7-C8 -76°; N6-C7-C8-N9 -62°; C7 on C8 equatorial; S13 on C12 equatorial; C15 on C16 equatorial, 1.20
- 3: N4-C5-N6-C7 14°; C5-N6-C7-C8 -88°; N6-C7-C8-N9 -59°; C7 on C8 equatorial; S13 on C12 equatorial; C15 on C16 equatorial, 1.53
- 4: N4-C5-N6-C7 150°; C5-N6-C7-C8 114°; N6-C7-C8-N9 -56°; C7 on C8 equatorial; S13 on C12 equatorial; C15 on C16 equatorial, 1.79
- 5: N4-C5-N6-C7 160°; C5-N6-C7-C8 -176°; N6-C7-C8-N9 59°; C7 on C8 equatorial; S13 on C12 equatorial; C15 on C16 equatorial, 1.99

c1cnnc(NC[C@@H]2NCC[C@@H]3SCC[C@H]23)c1:

- 1: N4-C5-N6-C7 12°; C5-N6-C7-C8 -85°; N6-C7-C8-N9 -63°; C7 on C8 equatorial; S13 on C12 equatorial; C15 on C16 axial, 0.00
- 2: N4-C5-N6-C7 11°; C5-N6-C7-C8 138°; N6-C7-C8-N9 46°; C7 on C8 equatorial; S13 on C12 equatorial; C15 on C16 axial, 0.55
- 3: N4-C5-N6-C7 8°; C5-N6-C7-C8 -110°; N6-C7-C8-N9 -165°; C7 on C8 equatorial; S13 on C12 equatorial; C15 on C16 axial, 1.55
- 4: N4-C5-N6-C7 -155°; C5-N6-C7-C8 63°; N6-C7-C8-N9 -179°; C7 on C8 equatorial; S13 on C12 equatorial; C15 on C16 axial, 1.83
- 5: N4-C5-N6-C7 -160°; C5-N6-C7-C8 179°; N6-C7-C8-N9 -179°; C7 on C8 equatorial; S13 on C12 equatorial; C15 on C16 axial, 2.56